Bond strengths (calculated, gas phase, 298.15 K, some bonds left out, ±2 kJ/mol):

C=CCSC=CN

{"bond": "C-S", "radicals_formed": "allyl radical ([CH2]C=C) + NC=C[S]", "bond_dissociation_enthalpy_kj_per_mol": 182.2}
{"bond": "C-H", "radicals_formed": "C=C[CH]SC=CN + hydrogen atom ([H])", "bond_dissociation_enthalpy_kj_per_mol": 343.0}
{"bond": "N-H", "radicals_formed": "C=CCSC=C[NH] + hydrogen atom ([H])", "bond_dissociation_enthalpy_kj_per_mol": 356.4}
{"bond": "C-S", "radicals_formed": "C=CC[S] + [CH]=CN", "bond_dissociation_enthalpy_kj_per_mol": 377.4}
{"bond": "C-C", "radicals_formed": "vinyl radical ([CH]=C) + [CH2]SC=CN", "bond_dissociation_enthalpy_kj_per_mol": 394.1}
{"bond": "C-N", "radicals_formed": "[CH]=CSCC=C + amino radical ([NH2])", "bond_dissociation_enthalpy_kj_per_mol": 436.5}
{"bond": "C-H", "radicals_formed": "C=CCS[C]=CN + hydrogen atom ([H])", "bond_dissociation_enthalpy_kj_per_mol": 439.2}
{"bond": "C-H", "radicals_formed": "C=CCSC=[C]N + hydrogen atom ([H])", "bond_dissociation_enthalpy_kj_per_mol": 451.6}
{"bond": "C-H", "radicals_formed": "C=[C]CSC=CN + hydrogen atom ([H])", "bond_dissociation_enthalpy_kj_per_mol": 452.5}
{"bond": "C-H", "radicals_formed": "[CH]=CCSC=CN + hydrogen atom ([H])", "bond_dissociation_enthalpy_kj_per_mol": 467.6}

C=CCSC=CNC(C)=O

{"bond": "C-N", "radicals_formed": "C=CCSC=C[NH] + acetyl radical (C[C]=O)", "bond_dissociation_enthalpy_kj_per_mol": 332.6}
{"bond": "C-H", "radicals_formed": "C=C[CH]SC=CNC(C)=O + hydrogen atom ([H])", "bond_dissociation_enthalpy_kj_per_mol": 345.3}
{"bond": "C-C", "radicals_formed": "C=CCSC=CN[C]=O + methyl radical ([CH3])", "bond_dissociation_enthalpy_kj_per_mol": 374.9}
{"bond": "C-S", "radicals_formed": "C=CC[S] + [CH]=CNC(C)=O", "bond_dissociation_enthalpy_kj_per_mol": 376.5}
{"bond": "N-H", "radicals_formed": "C=CCSC=C[N]C(C)=O + hydrogen atom ([H])", "bond_dissociation_enthalpy_kj_per_mol": 382.0}
{"bond": "C-C", "radicals_formed": "vinyl radical ([CH]=C) + [CH2]SC=CNC(C)=O", "bond_dissociation_enthalpy_kj_per_mol": 396.5}
{"bond": "C-H", "radicals_formed": "[CH2]C(=O)NC=CSCC=C + hydrogen atom ([H])", "bond_dissociation_enthalpy_kj_per_mol": 409.2}
{"bond": "C-H", "radicals_formed": "C=CCS[C]=CNC(C)=O + hydrogen atom ([H])", "bond_dissociation_enthalpy_kj_per_mol": 440.5}
{"bond": "C-H", "radicals_formed": "C=[C]CSC=CNC(C)=O + hydrogen atom ([H])", "bond_dissociation_enthalpy_kj_per_mol": 458.3}
{"bond": "C-H", "radicals_formed": "[CH]=CCSC=CNC(C)=O + hydrogen atom ([H])", "bond_dissociation_enthalpy_kj_per_mol": 467.0}
{"bond": "C-H", "radicals_formed": "C=CCSC=[C]NC(C)=O + hydrogen atom ([H])", "bond_dissociation_enthalpy_kj_per_mol": 467.7}
{"bond": "C-N", "radicals_formed": "[CH]=CSCC=C + CC([NH])=O", "bond_dissociation_enthalpy_kj_per_mol": 469.4}